**Geometry, computed (gas phase, Å, at the energy minimum)**

C#C[C@]1(S)C[C@H](Br)[C@](O)([C@H](O)B(O)O)[C@H](C)N1, C9H15BBrNO4S

32
C9H15BBrNO4S
H -1.025 1.318 -4.020
C -3.727 0.853 -2.182
H 0.678 2.815 1.063
C 0.625 0.981 -0.052
H 1.264 1.414 -0.833
C 1.032 -0.512 0.027
S -0.200 1.625 -3.014
C 0.722 -1.084 -1.364
H -1.389 -1.456 -1.207
B 0.893 -0.948 2.660
H 0.587 -2.326 1.016
Br 1.146 -2.980 -1.501
O 2.234 -0.856 2.912
C 0.858 1.753 1.231
C -2.543 0.750 -1.983
H 1.887 1.639 1.563
O -0.000 -0.828 3.666
H 2.431 -0.707 3.840
O 2.438 -0.583 0.144
H -0.812 -1.215 -2.860
H 0.186 1.424 2.024
O -1.070 -1.154 1.212
C -0.708 -0.878 -1.831
H -0.884 -0.927 3.286
H -1.292 -0.302 0.798
C -1.112 0.600 -1.741
C 0.365 -1.267 1.193
H 1.421 -0.612 -2.052
N -0.799 1.083 -0.407
H 2.685 -0.609 1.075
H -4.771 0.947 -2.356
H -1.120 2.039 -0.307

Rotational constants (GHz): 0.386, 0.293, 0.217

C#C[C@]1(S)C[C@H](Br)[C@](O)([C@@H](O)B(O)O)[C@@H](C)N1, C9H15BBrNO4S

32
C9H15BBrNO4S
S 2.242 3.110 -1.121
H 1.102 -1.086 -0.566
O -0.865 -2.521 0.560
H 4.778 -0.547 0.188
Br 0.997 -0.609 2.342
H -1.077 -0.671 -2.669
O -2.658 -1.868 2.640
H 3.366 2.679 -1.704
H -2.240 -1.457 -0.472
H 1.459 2.129 1.554
H 0.160 2.578 0.451
H -0.573 -2.205 -1.933
C -1.603 -1.319 0.409
H -0.757 -2.686 1.499
C 1.711 1.473 -0.491
O -3.311 0.165 1.642
C 3.910 0.035 -0.003
C -0.031 0.603 1.196
C 0.330 -0.472 -1.040
C 0.838 1.770 0.736
H -3.260 -1.578 3.329
H -1.112 1.357 -1.152
H 0.529 -1.334 -2.995
H -0.799 0.985 1.865
O -1.634 0.839 -0.519
N 0.863 0.825 -1.491
C 2.914 0.690 -0.180
H -3.123 0.713 0.871
H 1.381 0.714 -2.354
C -0.717 -0.120 0.022
C -0.241 -1.214 -2.232
B -2.578 -0.979 1.616

Rotational constants (GHz): 0.515, 0.272, 0.234

C#C[C@]1(S)CCC[C@](O)(C(=O)NS(=O)(=O)[C@H]2CCCC[C@H]2SC)C1, C16H25NO4S3

49
C16H25NO4S3
C -3.498 1.633 -0.865
H 2.964 -1.199 -2.304
H 5.276 -2.346 -1.345
C -5.129 -1.947 2.697
H -5.903 -2.708 2.640
O 2.073 -0.974 -2.004
C 3.640 1.637 -1.856
H -4.968 2.622 0.371
H 4.659 1.884 0.023
C 2.286 1.320 -1.237
O -1.117 -2.231 1.448
H -2.713 2.346 -0.594
H 0.258 -1.672 -1.441
H 3.208 -0.054 1.014
S -1.415 -1.752 0.141
H 3.691 2.697 -2.105
H -2.904 -0.611 2.310
H 5.744 1.524 -1.314
S 5.212 -1.163 -1.969
O -1.966 -2.609 -0.857
H -5.397 0.983 -0.095
C -2.320 -0.223 0.291
C -4.014 1.086 1.540
C -4.568 1.618 0.223
H 2.136 1.920 -0.338
H -1.551 0.469 0.648
C 4.767 1.294 -0.890
C 2.181 -0.157 -0.847
C 0.896 -0.338 -0.031
S -4.627 -1.586 1.006
O 0.703 0.285 0.993
C 4.738 -0.186 -0.471
N 0.001 -1.217 -0.575
C 3.346 -0.568 0.061
C -3.388 -0.303 1.382
H 3.302 -1.641 0.255
C -2.873 0.251 -1.047
H 1.477 1.544 -1.933
H 7.249 -0.831 2.204
H -3.618 -0.462 -1.405
C 5.734 -0.441 0.563
H -5.540 -1.065 3.185
H -2.075 0.285 -1.790
H -3.924 1.971 -1.810
C 6.535 -0.648 1.440
H -4.287 -2.334 3.267
H -3.243 1.766 1.918
H -4.801 1.042 2.295
H 3.761 1.091 -2.794

Rotational constants (GHz): 0.465, 0.086, 0.082